Calculated bonds broken and formed (isolated molecules, 298.15 K, bond dissociation enthalpies in kcal/mol, ±0.5 kcal/mol):

Clc1cccc(-c2ccccc2)n1 + hydrogen bromide, Br -> Clc1cccc(Br)n1 + benzene, c1ccccc1: ΔH 12.4 kcal/mol
  broken: C-C in Clc1cccc(-c2ccccc2)n1 115.4, Br-H in hydrogen bromide, Br 87.2
  formed: C-Br in Clc1cccc(Br)n1 77.6, C-H in benzene, c1ccccc1 112.6

Clc1cccc(Br)n1 + hydrogen chloride, Cl -> Clc1ccc(Cl)c(Br)n1 + hydrogen, [H][H]: ΔH 18.1 kcal/mol
  broken: C-H in Clc1cccc(Br)n1 115.3, Cl-H in hydrogen chloride, Cl 103.0
  formed: C-Cl in Clc1ccc(Cl)c(Br)n1 96.1, H-H in hydrogen, [H][H] 104.1